## Tautomers (computed, gas phase, 298.15 K, machine-learned potential, ±1.5 kJ/mol)

tautomer A: tautomer B; ΔH (A to B) (kJ/mol); ΔG (A to B) (kJ/mol)
Nc1ncn(C=NO)n1: N=c1ncn(C=NO)[nH]1; 107.9; 106.0
Nc1ncn(C=NO)n1: Nc1ncn(CN=O)n1; 77.6; 73.8
Nc1ncn(C=NO)n1: N=c1ncn(CN=O)[nH]1; 182.0; 179.6
CC(C=O)c1ccco1: CC(=CO)c1ccco1; 3.2; 6.6
CC(=O)c1ccno1: C=C(O)c1ccno1; 43.8; 46.0
NC(=S)CCl: N=C(S)CCl; 43.3; 42.4
NC(=S)CCl: NC(S)=CCl; 53.3; 53.0
O=CCC(C=O)CCO: OC=CC(=CO)CCO; 42.4; 45.0
O=CCC(C=O)CCO: O=CC(C=CO)CCO; 29.9; 31.9
O=CCC(C=O)CCO: O=CCC(=CO)CCO; 17.8; 19.7
COC(=O)CC=O: COC(O)=CC=O; 27.3; 36.0
COC(=O)CC=O: COC(=O)C=CO; -15.2; -8.3
Cc1cnnc(F)n1: C=C1C=NN=C(F)N1; 66.7; 68.9
CC(=O)NC(N)=S: C=C(O)N=C(N)S; 140.4; 141.2
CC(=O)NC(N)=S: C=C(O)NC(N)=S; 105.9; 107.9
CC(=O)NC(N)=S: C=C(O)NC(=N)S; 142.4; 142.7
CC(=O)NC(N)=S: CC(O)=NC(=N)S; 76.2; 77.2